Computed positions (bohr) and forces (hartree/bohr, ±0.00018), distorted molecules. Atoms in the order of the SMILES, hydrogens last

# Cc1ccc(-c2cc([SiH3])n[nH]2)cc1

Energy above the relaxed shape: 0.3805 hartree

atom  x (bohr)  y (bohr)  z (bohr)  Fx (hartree/bohr)  Fy (hartree/bohr)  Fz (hartree/bohr)
C1    7.695     2.435     3.166     -0.2593            -0.3427            0.2994
C2    5.147     1.504     2.181     0.1153             0.1875             -0.0532
C3    3.933     -0.524    2.695     0.1902             -0.0844            0.1850
C4    2.136     -1.475    1.673     -0.2252            -0.0092            -0.1569
C5    0.727     0.121     -0.285    0.0599             0.0175             0.0641
C6    -1.829    -0.255    -1.050    0.0125             0.0301             -0.0853
C7    -3.884    -1.522    -0.376    -0.0131            -0.0758            0.1194
C8    -5.636    -2.007    -2.173    0.0523             0.0849             -0.0654
Si9   -8.698    -3.097    -2.440    -0.0316            -0.0520            -0.0264
N10   -4.621    -0.146    -4.531    -0.0501            -0.0787            0.0761
N11   -2.533    0.479     -3.484    0.0141             0.0013             0.0169
C12   1.916     2.445     -0.663    -0.0125            0.0694             -0.0534
C13   4.337     3.336     0.456     -0.1466            -0.1921            0.0159
H14   7.455     3.134     5.442     0.0027             -0.0144            -0.0616
H15   8.769     3.360     2.554     0.2697             0.2485             -0.1878
H16   8.865     0.235     3.801     -0.0267            0.0665             -0.0219
H17   5.202     -1.986    4.273     -0.0411            0.0447             -0.0402
H18   0.922     -2.830    2.262     -0.0170            -0.0577            0.0214
H19   -3.773    -2.316    1.738     -0.0149            0.0115             -0.0514
H20   -9.028    -4.927    -4.612    0.0039             0.0098             0.0056
H21   -10.515   -1.247    -2.613    -0.0273            0.0363             -0.0088
H22   -9.591    -4.473    -0.321    0.0005             -0.0146            0.0240
H23   -1.493    1.268     -4.734    0.0456             0.0310             -0.0254
H24   0.754     3.928     -2.127    0.0355             -0.0397            0.0435
H25   5.112     4.866     -0.012    0.0633             0.1219             -0.0337

# CO[C@@](N)(O)Cc1ccc(Cl)cc1

Energy above the relaxed shape: 0.0594 hartree

atom  x (bohr)  y (bohr)  z (bohr)  Fx (hartree/bohr)  Fy (hartree/bohr)  Fz (hartree/bohr)
C1    5.160     2.796     1.148     -0.0463            0.0448             0.0561
O2    2.678     2.213     0.169     0.0278             0.0054             -0.0208
C3    0.660     2.407     1.820     -0.0134            0.0426             -0.0290
N4    1.049     0.636     3.719     -0.0377            -0.0437            0.0469
O5    0.490     4.838     2.931     -0.0491            -0.0059            -0.0681
C6    -1.798    2.216     0.106     0.0591             -0.0623            0.0615
C7    -1.683    -0.328    -1.070    -0.0703            -0.0262            0.0285
C8    -3.379    -2.214    -0.119    0.0012             0.0271             0.0243
C9    -3.612    -4.613    -1.180    0.0164             0.0376             0.0161
C10   -2.164    -5.091    -3.218    0.0095             0.0110             -0.0353
Cl11  -2.402    -7.878    -4.830    0.0001             -0.0129            -0.0029
C12   -0.755    -3.149    -4.310    0.0473             -0.0593            -0.0749
C13   -0.392    -0.905    -3.231    -0.0063            0.0344             0.0202
H14   6.516     2.743     -0.266    0.0202             -0.0168            -0.0278
H15   5.220     4.912     1.784     -0.0048            -0.0351            -0.0079
H16   5.454     1.645     2.867     0.0096             0.0034             -0.0146
H17   -0.564    0.504     4.972     0.0367             0.0027             -0.0297
H18   1.292     -1.126    2.895     -0.0033            0.0160             0.0102
H19   1.477     4.735     4.293     0.0519             0.0014             0.0736
H20   -1.698    3.607     -1.160    0.0018             0.0581             -0.0492
H21   -3.199    2.510     1.497     -0.0264            -0.0019            0.0049
H22   -4.544    -1.675    1.590     0.0134             -0.0098            -0.0227
H23   -4.737    -5.983    -0.394    -0.0274            -0.0286            0.0168
H24   0.382     -3.614    -6.192    -0.0292            0.0090             0.0432
H25   0.656     0.621     -3.942    0.0191             0.0087             -0.0195